# Calculated bonds broken and formed (gas phase, 298.15 K, bond dissociation enthalpies in kJ/mol, machine-learned potential, ±1.9 kJ/mol)

CN(C)C1(N)CC1 + Cl → NCl + CN(C)C1CC1
Broken: N-C in CN(C)C1(N)CC1 374.0, Cl-H in Cl 431.1
Formed: N-Cl in NCl 256.4, C-H in CN(C)C1CC1 414.8
ΔH = 805.1 - 671.2 = 133.9 kJ/mol